## Geometry, calculated (isolated molecules, Å, at the energy minimum)

### O=C(Nc1ccc(Br)cc1)c1cccnc1CNCO, C14H14BrN3O2

34
O=C(Nc1ccc(Br)cc1)c1cccnc1CNCO C14H14BrN3O2
N -1.617 2.952 0.680
H -0.157 2.395 -2.842
N -1.100 -0.020 1.806
C -0.710 1.985 0.459
C -0.589 2.559 -1.865
C 0.788 0.645 -1.173
C -2.538 0.214 1.780
C -0.317 1.222 1.699
H -2.754 4.462 -0.118
H -0.860 -0.465 2.684
O 1.607 0.836 -2.056
C -0.194 1.729 -0.816
C 2.781 -4.098 -0.726
H -1.849 4.212 -2.425
H -3.029 -0.715 2.057
C 2.489 -1.828 -1.475
N 0.637 -0.519 -0.489
H -0.479 1.884 2.550
H 4.027 -3.143 -2.182
H -2.760 2.057 2.280
H -2.818 0.470 0.757
Br 3.732 -5.729 -0.793
C 1.003 -2.776 0.174
O -2.985 1.203 2.673
C -2.013 3.707 -0.344
C -1.514 3.560 -1.632
C 1.691 -3.978 0.126
H 0.151 -2.670 0.834
H 0.738 0.953 1.664
H 2.792 -1.001 -2.093
C 1.394 -1.694 -0.620
H -0.109 -0.560 0.206
C 3.179 -3.036 -1.522
H 1.385 -4.810 0.742

Rotational constants (GHz): 0.665, 0.100, 0.089

### O=C(Nc1ccc(C(F)(F)F)cc1C(F)(F)F)c1cnncn1, C12H6F6N4O

29
O=C(Nc1ccc(C(F)(F)F)cc1C(F)(F)F)c1cnncn1 C12H6F6N4O
F 0.541 -3.336 4.284
H 1.573 3.371 -3.084
O 1.886 1.623 -1.238
F -2.347 -1.186 -0.607
C 0.317 -0.297 0.375
H -1.072 0.677 -0.837
N -0.186 3.938 -3.998
N -1.505 3.761 -4.064
F 2.619 -2.884 3.927
C -0.651 -1.086 1.025
C -2.064 2.871 -3.251
H -3.135 2.760 -3.336
C -0.125 2.290 -2.293
H 3.067 -1.492 1.949
N -0.092 0.620 -0.597
C 1.066 -2.159 2.320
H 2.404 0.151 0.235
H -1.026 -2.604 2.480
C 0.505 3.215 -3.125
N -1.434 2.109 -2.351
F -2.877 -1.759 1.399
F 1.628 -4.397 2.763
C -0.273 -2.009 1.987
C 1.466 -3.193 3.329
F -2.543 0.313 0.921
C 1.660 -0.455 0.722
C 0.682 1.476 -1.316
C 2.025 -1.382 1.687
C -2.109 -0.938 0.693

Rotational constants (GHz): 0.556, 0.122, 0.104

### O=C(Nc1ccc(/N=C/c2c[nH]cn2)o1)N[C@@H]1C[C@@H]2CCC[C@@H]2C1, C17H21N5O2

45
O=C(Nc1ccc(/N=C/c2c[nH]cn2)o1)N[C@@H]1C[C@@H]2CCC[C@@H]2C1 C17H21N5O2
H -1.338 3.319 3.310
C -1.702 2.897 0.798
N 1.584 1.857 0.367
C 1.062 -4.212 -3.310
C -3.305 4.021 3.860
H 2.898 -3.108 -3.718
N -5.086 4.764 4.866
H 0.455 -1.802 -2.528
H 1.580 -1.121 -3.707
H 0.646 0.088 -1.090
O 3.497 0.692 0.065
N 1.653 0.058 -1.110
O -0.426 2.587 1.227
H 3.291 -0.866 -1.935
H 2.490 -5.682 -1.496
C -4.057 4.666 5.754
C 2.322 0.833 -0.216
H 3.082 -2.169 0.132
H 3.742 -3.680 -1.603
H -6.017 5.079 5.068
H -5.228 4.332 2.763
H 0.244 -3.826 -3.919
H -0.194 2.024 -1.990
C -0.511 2.236 -0.985
H 1.532 -5.026 -3.866
H 0.090 -5.687 -1.999
C 2.281 -1.140 -1.628
N -2.639 3.358 1.676
H 1.368 -2.445 -0.198
C 1.513 -1.728 -2.804
H -2.681 2.840 -1.131
C 1.926 -4.806 -1.166
H 1.789 -4.889 -0.088
C 0.271 2.198 0.129
H -4.164 4.932 6.791
H -0.063 -4.015 -1.472
H 2.077 2.347 1.093
C -2.329 3.528 2.912
C 2.102 -3.134 -2.974
C 0.613 -4.733 -1.944
N -2.967 4.221 5.184
C -1.797 2.678 -0.541
C 2.353 -2.321 -0.661
C 2.665 -3.521 -1.563
C -4.621 4.354 3.647

Rotational constants (GHz): 0.519, 0.072, 0.070

### O=C(Nc1ccc(NC(=O)c2nn[nH]n2)nc1)c1ccccc1, C14H11N7O2

34
O=C(Nc1ccc(NC(=O)c2nn[nH]n2)nc1)c1ccccc1 C14H11N7O2
N 0.929 3.134 -1.970
C 0.176 -5.448 2.430
H 1.668 7.922 -4.240
N 1.608 6.975 -3.904
C -1.006 -6.032 2.871
C -2.168 -3.952 2.519
N 0.882 6.635 -2.858
H -3.062 -3.347 2.561
H 0.409 -2.325 0.285
C -0.538 0.862 0.559
C -2.177 -5.281 2.917
C 0.580 2.010 -1.213
C -0.990 -3.369 2.053
C -1.055 -1.935 1.631
H -3.095 -5.733 3.264
C 0.875 -0.239 -1.019
N -0.124 -1.577 0.692
C 0.045 -0.318 0.098
C 0.530 4.420 -1.786
N 2.259 5.984 -4.487
C -0.266 2.048 -0.106
H 1.348 -1.134 -1.410
H 1.119 -3.670 1.711
H -1.013 -7.066 3.185
C 0.184 -4.120 2.019
H -1.192 0.846 1.414
O -1.882 -1.167 2.085
H -0.692 2.981 0.219
N 1.143 0.890 -1.664
H 1.092 -6.021 2.413
C 1.118 5.332 -2.812
N 1.953 4.921 -3.796
O -0.207 4.830 -0.916
H 1.550 2.944 -2.744

Rotational constants (GHz): 1.392, 0.072, 0.069

### O=C(Nc1ccc(O)nn1)C(=O)Oc1cc(CCO)sn1, C11H10N4O5S

31
O=C(Nc1ccc(O)nn1)C(=O)Oc1cc(CCO)sn1 C11H10N4O5S
O 0.811 2.199 -1.363
C 1.736 -0.357 1.646
C 1.199 -1.658 5.103
C -1.104 1.277 -3.400
O -0.063 -0.973 -0.190
H -0.987 -0.291 -2.089
H 0.987 -3.961 3.695
N -2.534 1.028 -5.176
N -0.619 0.636 -2.257
C 1.071 -0.331 2.891
H -0.650 -2.602 4.507
H -1.029 4.027 -5.342
H -3.368 1.972 -7.022
H 0.263 0.337 3.143
C -0.698 2.563 -3.801
C -1.268 3.052 -4.945
H 2.069 -1.919 5.705
H 0.023 3.116 -3.224
O -2.773 2.672 -6.727
H 0.711 -0.802 5.572
N -1.984 0.546 -4.061
C 0.235 -2.845 5.101
N 2.707 -1.208 1.471
C 0.511 0.078 -0.250
C 0.267 1.117 -1.354
H -0.083 -3.045 6.121
C -2.193 2.228 -5.600
C 1.617 -1.275 3.721
O 0.846 -4.033 4.642
S 2.874 -2.066 2.866
O 1.428 0.520 0.620

Rotational constants (GHz): 0.999, 0.086, 0.083

### O=C(Nc1ccc(OCc2nnno2)nn1)c1nnn[nH]1, C8H6N10O3

27
O=C(Nc1ccc(OCc2nnno2)nn1)c1nnn[nH]1 C8H6N10O3
C -1.082 4.040 -1.040
C 1.688 1.287 0.661
N -0.664 1.555 0.274
C 0.233 -0.552 0.409
N -2.297 4.317 -1.388
H 2.643 1.766 0.819
O 0.671 3.401 0.506
H -1.290 3.852 1.043
O -0.308 3.682 -2.046
N -1.232 -4.482 0.132
H -1.068 -2.110 0.172
N -0.819 0.227 0.241
N -0.238 -6.417 0.309
C 0.531 2.057 0.477
N -1.373 -5.832 0.106
O 1.942 -2.933 0.702
C 1.540 -0.071 0.627
N 0.664 -5.441 0.471
C 0.743 -2.965 0.488
C -0.518 4.153 0.338
H 2.362 -0.754 0.756
N -0.091 -1.910 0.344
H -0.229 5.184 0.524
H 1.637 -5.631 0.644
N -2.299 4.106 -2.751
N -1.189 3.736 -3.176
C 0.043 -4.265 0.360

Rotational constants (GHz): 0.802, 0.119, 0.109